Calculated isomers (isolated molecules, 298.15 K, machine-learned potential, ±0.3 kcal/mol)

**C6H7ClS**

isomer: ΔH relative to the lowest isomer listed (kcal/mol)
Cc1ccc(CCl)s1: 0.0
CCc1cscc1Cl: 0.6
ClCCc1cccs1: 0.7
CCc1ccc(Cl)s1: 3.7
S[C@@H]1C=C[C@H](Cl)C=C1: 16.8

**C8H10O4S**

CS(=O)(=O)[C@H](O)/C=C/c1ccco1: 0.0
CS(=O)(=O)[C@H](O)/C=C\c1ccco1: 2.3

**C13H19F3O**

FC(F)(F)[C@H]1C[C@H]2[C@@H]3CCC[C@@H]3CCO[C@H]2C1: 0.0
FC(F)(F)[C@H]1C[C@@H]2[C@H]3CCC[C@H]3CCO[C@H]2C1: 0.2
FC(F)(F)[C@H]1C[C@@H]2[C@H]3CCC[C@H]3CCO[C@@H]2C1: 0.2
FC(F)(F)[C@H]1C[C@@H]2[C@H]3CCC[C@@H]3CCO[C@H]2C1: 0.6

**C12H12ClF2N7S**

CC(C)(C)[C@H](C#N)c1csc(/N=N/C(F)(F)c2n[nH]nc2Cl)n1: 0.0
CC(C)(C)[C@H](C#N)c1csc(/N=N\C(F)(F)c2n[nH]nc2Cl)n1: 7.4

**C12H17ClN3P**

CP(C)[C@H]1CC[C@@H]1/N=N/c1c(N)cccc1Cl: 0.0
CP(C)[C@H]1CC[C@H]1/N=N/c1c(N)cccc1Cl: 0.9

**C12H16N2O2**

CC(C)(C)C/N=C/c1ccc([N+](=O)[O-])cc1: 0.0
CC(C)(C)C/N=C\c1ccc([N+](=O)[O-])cc1: 6.2

**C6H13PS3**

CP(C)[C@H]1CCS[C@H](S)S1: 0.0
CP(C)[C@H]1CCS[C@@H](S)S1: 0.1

**C6H12ClN**

C[C@H]1CCC[C@H](Cl)N1: 0.0
CN1CCC(Cl)CC1: 11.3
C=CC[C@H](Cl)CCN: 22.8
C=CC[C@H](CN)CCl: 23.6